Computed reaction enthalpies from bond strengths (isolated molecules, 298.15 K, bond dissociation enthalpies in kJ/mol, machine-learned potential, ±2 kJ/mol):

C=C(C)C1COC1=O + chlorine, ClCl -> O=C1OCC1Cl + C=C(C)Cl: ΔH -72 kJ/mol
  broken: C-C in C=C(C)C1COC1=O 412, Cl-Cl in chlorine, ClCl 242
  formed: C-Cl in O=C1OCC1Cl 333, C-Cl in C=C(C)Cl 393